Computed electron affinities of radicals (isolated molecules, 298.15 K, machine-learned potential, ±0.019 eV):

radical: anion | electron affinity (eV)
C[CH]C(=O)COC: C[CH-]C(=O)COC | 1.710
CCC(=O)[CH]OC: CCC(=O)[CH-]OC | 1.433